Calculated positions (Å), relaxed positions (Å), forces (meV/Å, ±9) and work on the way back, half of force times distance (meV), a distorted molecule. Atoms in the order of the SMILES, hydrogens last

# N#CC/C=C/C=N/[N+](=O)[O-]

atom x y z x0 y0 z0 Fx Fy Fz work
N1 0.916 -3.038 2.044 0.889 -3.041 2.039 -724 -2225 264 12
C2 1.251 -1.956 1.951 1.266 -1.953 1.946 418 1637 -426 7
C3 1.690 -0.600 1.776 1.721 -0.571 1.805 918 1636 2094 68
C4 0.956 0.240 0.808 0.947 0.207 0.782 -2299 -2753 -1372 74
C5 -0.067 -0.290 0.048 -0.062 -0.272 0.048 1428 1497 1054 17
C6 -0.734 0.555 -0.896 -0.737 0.584 -0.907 -31 1314 -553 22
N7 -1.692 0.091 -1.604 -1.699 0.109 -1.606 -323 -37 -641 1
N8 -2.233 1.110 -2.540 -2.245 1.108 -2.512 46 1231 1673 22
O9 -2.662 0.676 -3.568 -2.665 0.651 -3.546 39 -102 -290 -2
O10 -2.282 2.284 -2.126 -2.270 2.273 -2.158 120 -1374 -755 20
H11 1.657 -0.076 2.793 1.648 -0.080 2.777 -35 -718 -1129 11
H12 2.757 -0.591 1.545 2.780 -0.578 1.542 39 -130 -127 0
H13 1.257 1.237 0.691 1.258 1.237 0.657 362 1201 -156 3
H14 -0.442 -1.287 0.137 -0.407 -1.293 0.139 134 -485 194 4
H15 -0.432 1.617 -1.018 -0.426 1.621 -1.008 -91 -688 170 -1

Sum of the work: 258 meV. Energy above the relaxed shape: 264 meV